**Effects of one substituent (computed, isolated molecules, 298.15 K, from a machine-learned potential, ±2 kJ/mol)**

Bond dissociation enthalpy

substituent: molecule | product | bond dissociation enthalpy (kJ/mol)
H: CC#CCSC | [C]#CC + [CH2]SC | 484.1
methyl: CCC#CCSC | [C]#CCC + [CH2]SC | 484.4
phenyl: CSCC#CCc1ccccc1 | [CH2]SC + [C]#CCc1ccccc1 | 484.7
ethyl: CCCC#CCSC | [C]#CCCC + [CH2]SC | 485.6
tert-butyl: CSCC#CCC(C)(C)C | [CH2]SC + [C]#CCC(C)(C)C | 486.6
hydroxy: CSCC#CCO | [CH2]SC + [C]#CCO | 486.6
trifluoromethyl: CSCC#CCC(F)(F)F | [CH2]SC + [C]#CCC(F)(F)F | 491.5
nitro: CSCC#CC[N+](=O)[O-] | [CH2]SC + [C]#CC[N+](=O)[O-] | 498.7

methylsulfonyl: CC(C)CC(N)CS(C)(=O)=O | [CH2]C(C)C + CS(=O)(=O)C[CH]N | 329.4
dimethylamino: CC(C)CC(N)CN(C)C | [CH2]C(C)C + CN(C)C[CH]N | 340.0
benzyl: CC(C)CC(N)CCc1ccccc1 | [CH2]C(C)C + N[CH]CCc1ccccc1 | 342.3
methoxycarbonyl: COC(=O)CC(N)CC(C)C | COC(=O)C[CH]N + [CH2]C(C)C | 343.0
aminomethyl: CC(C)CC(N)CCN | [CH2]C(C)C + N[CH]CCN | 343.3
acetyl: CC(=O)CC(N)CC(C)C | CC(=O)C[CH]N + [CH2]C(C)C | 344.5
cyano: CC(C)CC(N)CC#N | [CH2]C(C)C + N#CC[CH]N | 347.3
hydroxymethyl: CC(C)CC(N)CCO | [CH2]C(C)C + N[CH]CCO | 348.6

Deprotonation enthalpy

substituent: molecule | product | deprotonation enthalpy (kJ/mol)
carboxy: CC(=O)CN(C)C(=O)CC(=O)O | CC(=O)[CH-]N(C)C(=O)CC(=O)O | 1412.4
methylsulfonyl: CC(=O)CN(C)C(=O)CS(C)(=O)=O | CC(=O)[CH-]N(C)C(=O)CS(C)(=O)=O | 1432.5
carbamoyl: CC(=O)CN(C)C(=O)CC(N)=O | CC(=O)[CH-]N(C)C(=O)CC(N)=O | 1442.7
chloro: CC(=O)CN(C)C(=O)CCl | CC(=O)[CH-]N(C)C(=O)CCl | 1446.0
hydroxy: CC(=O)CN(C)C(=O)CO | CC(=O)[CH-]N(C)C(=O)CO | 1450.9
methoxycarbonyl: COC(=O)CC(=O)N(C)CC(C)=O | COC(=O)CC(=O)N(C)[CH-]C(C)=O | 1458.3
acetoxy: CC(=O)CN(C)C(=O)COC(C)=O | CC(=O)[CH-]N(C)C(=O)COC(C)=O | 1461.9
dimethylphosphino: CC(=O)CN(C)C(=O)CP(C)C | CC(=O)[CH-]N(C)C(=O)CP(C)C | 1483.3